Proton affinities (calculated, isolated molecules, 298.15 K, ±0.02 eV)

CSCN(C)N=O:

| ion formed | atom | proton affinity (eV) |
| --- | --- | --- |
| C[SH+]CN(C)N=O | S | 8.467 |

COC(=O)C=CCF:

| ion formed | atom | proton affinity (eV) |
| --- | --- | --- |
| COC(=[OH+])C=CCF | O | 8.761 |
| C[OH+]C(=O)C=CCF | O | 7.864 |

NC(=O)c1coc(S)c1:

| ion formed | atom | proton affinity (eV) |
| --- | --- | --- |
| NC(=[OH+])c1coc(S)c1 | O | 9.078 |
| NC(=O)c1coc([SH2+])c1 | S | 7.799 |

O=C(C1CC1)[N+](=O)[O-]:

| ion formed | atom | proton affinity (eV) |
| --- | --- | --- |
| O=[N+]([O-])C(=[OH+])C1CC1 | O | 7.842 |

C=C(C)CC(=N)O:

| ion formed | atom | proton affinity (eV) |
| --- | --- | --- |
| C=C(C)CC(=[NH2+])O | N | 9.719 |

O=C(O)N1CC1:

| ion formed | atom | proton affinity (eV) |
| --- | --- | --- |
| OC(=[OH+])N1CC1 | O | 8.615 |

Brc1ncccn1:

| ion formed | atom | proton affinity (eV) |
| --- | --- | --- |
| Brc1nccc[nH+]1 | N | 9.050 |

CN(C)c1c[nH]cn1:

| ion formed | atom | proton affinity (eV) |
| --- | --- | --- |
| CN(C)c1c[nH]c[nH+]1 | N | 10.007 |
| C[NH+](C)c1c[nH]cn1 | N | 9.849 |